Computed conformers of C=C/C=C(\CC#N)C(=O)C(=O)OC (gas phase, atoms numbered as in the SMILES, hydrogens last, ±0.4 kJ/mol):

conformer: shape | ΔE (kJ/mol)
1: C1-C2-C3-C4 -179°; C3-C4-C5-C6 -65°; C3-C4-C8-O9 180°; C4-C8-C10-O11 -60°; C8-C10-O12-C13 176° | 0.00
2: C1-C2-C3-C4 179°; C3-C4-C5-C6 -64°; C3-C4-C8-O9 -179°; C4-C8-C10-O11 56°; C8-C10-O12-C13 -176° | 0.97
3: C1-C2-C3-C4 -180°; C3-C4-C5-C6 -68°; C3-C4-C8-O9 -178°; C4-C8-C10-O11 49°; C8-C10-O12-C13 -176° | 1.07
4: C1-C2-C3-C4 -180°; C3-C4-C5-C6 -126°; C3-C4-C8-O9 4°; C4-C8-C10-O11 49°; C8-C10-O12-C13 179° | 5.70